Electron affinities of radicals, calculated (isolated molecules, 298.15 K, machine-learned potential, ±3 kJ/mol)

radical,anion,electron affinity (kJ/mol)
[CH2]C(=O)Oc1cccc(NC(=O)CC#N)c1,[CH2-]C(=O)Oc1cccc(NC(=O)CC#N)c1,233.6
CC(=O)Oc1cccc([N]C(=O)CC#N)c1,CC(=O)Oc1cccc([N-]C(=O)CC#N)c1,331.3
CC(=O)Oc1cccc(NC(=O)[CH]C#N)c1,CC(=O)Oc1cccc(NC(=O)[CH-]C#N)c1,294.6
[CH2]C(=O)Oc1cccc(NC(=O)CC(=O)O)c1,[CH2-]C(=O)Oc1cccc(NC(=O)CC(=O)O)c1,241.0
CC(=O)Oc1cccc([N]C(=O)CC(=O)O)c1,CC(=O)Oc1cccc([N-]C(=O)CC(=O)O)c1,358.4
CC(=O)Oc1cccc(NC(=O)[CH]C(=O)O)c1,CC(=O)Oc1cccc(NC(=O)[CH-]C(=O)O)c1,309.9
CC(=O)Oc1cccc(NC(=O)CC([O])=O)c1,CC(=O)Oc1cccc(NC(=O)CC(=O)[O-])c1,427.8